Computed acidities of O=C(O)CC=C=CCC(=O)O (gas phase, 298.15 K, from a machine-learned potential, ±2 kJ/mol):

ion formed	atom	deprotonation enthalpy (kJ/mol)
O=C(O)[CH-]C=C=CCC(=O)O	C	1423.7